# Computed conformers (isolated molecules, atoms numbered as in the SMILES, hydrogens last, ±0.1 kcal/mol)

## COc1ccc(COCCCO)cc1

| conformer | shape | relative energy (kcal/mol) |
| --- | --- | --- |
| 1 | C1-O2-C3-C4 -179°; C5-C6-C7-O8 -131°; C6-C7-O8-C9 68°; C7-O8-C9-C10 -171°; O8-C9-C10-C11 61°; hydrogen bond O12-H···O8 1.95 Å | 0.00 |
| 2 | C1-O2-C3-C4 -179°; C5-C6-C7-O8 58°; C6-C7-O8-C9 67°; C7-O8-C9-C10 178°; O8-C9-C10-C11 -60°; hydrogen bond O12-H···O8 1.99 Å | 0.28 |
| 3 | C1-O2-C3-C4 -1°; C5-C6-C7-O8 106°; C6-C7-O8-C9 -179°; C7-O8-C9-C10 -179°; O8-C9-C10-C11 -58°; hydrogen bond O12-H···O8 2.00 Å | 0.75 |
| 4 | C1-O2-C3-C4 -1°; C5-C6-C7-O8 57°; C6-C7-O8-C9 -175°; C7-O8-C9-C10 174°; O8-C9-C10-C11 -59°; hydrogen bond O12-H···O8 1.98 Å | 0.80 |
| 5 | C1-O2-C3-C4 -179°; C5-C6-C7-O8 54°; C6-C7-O8-C9 63°; C7-O8-C9-C10 76°; O8-C9-C10-C11 58°; hydrogen bond O12-H···O8 2.02 Å | 1.27 |

## SC=C=CCCCl

| conformer | shape | relative energy (kcal/mol) |
| --- | --- | --- |
| 1 | H8-S1-C2-C3 12°; C3-C4-C5-C6 11°; C4-C5-C6-Cl7 69° | 0.00 |
| 2 | H8-S1-C2-C3 7°; C3-C4-C5-C6 110°; C4-C5-C6-Cl7 -66° | 0.33 |
| 3 | H8-S1-C2-C3 -1°; C3-C4-C5-C6 3°; C4-C5-C6-Cl7 -179° | 0.35 |
| 4 | H8-S1-C2-C3 2°; C3-C4-C5-C6 -118°; C4-C5-C6-Cl7 -64° | 0.61 |
| 5 | H8-S1-C2-C3 -1°; C3-C4-C5-C6 -119°; C4-C5-C6-Cl7 66° | 1.03 |

## CC(=O)N1CCNCC1

| conformer | shape | relative energy (kcal/mol) |
| --- | --- | --- |
| 1 | C1-C2-N4-C5 -3° | 0.00 |
| 2 | C1-C2-N4-C5 -7° | 0.85 |
| 3 | C1-C2-N4-C5 176° | 5.54 |

## CN(C)[C@H]1C[N@]1[SiH3]

| conformer | shape | relative energy (kcal/mol) |
| --- | --- | --- |
| 1 | C1-N2-C4-C5 92° | 0.00 |
| 2 | C1-N2-C4-C5 -151° | 0.04 |
| 3 | C1-N2-C4-C5 96° | 0.98 |

## CN(C)[C@H]1C[N@@]1[SiH3]

| conformer | shape | relative energy (kcal/mol) |
| --- | --- | --- |
| 1 | C1-N2-C4-C5 78° | 0.00 |
| 2 | C1-N2-C4-C5 -18° | 3.30 |

## CSc1ccc2cc[nH]c2c1

| conformer | shape | relative energy (kcal/mol) |
| --- | --- | --- |
| 1 | C1-S2-C3-C4 70° | 0.00 |
| 2 | C1-S2-C3-C4 -63° | 0.02 |